# Calculated vibrations (isolated molecules, harmonic)

## O=C(Nc1nnco1)[C@H]1CCc2ccncc2NC1, C12H13N5O2

Vibrational wavenumbers, cm⁻¹: 27, 44, 60, 82, 83, 134, 153, 184, 254, 272, 295, 306, 315, 318, 378, 425, 448, 464, 505, 553, 571, 591, 605, 643, 654, 662, 707, 736, 741, 753, 794, 830, 834, 846, 877, 901, 920, 939, 964, 973, 989, 990, 1041, 1063, 1074, 1082, 1118, 1119, 1148, 1176, 1199, 1222, 1232, 1235, 1247, 1260, 1302, 1309, 1310, 1326, 1355, 1379, 1382, 1402, 1424, 1433, 1484, 1485, 1506, 1515, 1533, 1535, 1574, 1613, 1645, 1661, 1772, 3007, 3050, 3059, 3088, 3091, 3109, 3118, 3132, 3172, 3190, 3305, 3602, 3602
Zero-point energy: 159.4 kcal/mol
Entropy at 298.15 K (vibrations below 60 cm^-1 counted as 60): 522.2 J/(mol K)
Rotational constants (GHz): 0.970, 0.189, 0.165

## O=C(Nc1nncs1)C1CCCC1, C8H11N3OS

Vibrational wavenumbers, cm⁻¹: 18, 33, 59, 91, 121, 198, 265, 286, 301, 332, 359, 527, 540, 575, 593, 630, 636, 702, 702, 764, 780, 817, 842, 884, 894, 913, 928, 936, 955, 998, 1035, 1051, 1075, 1105, 1155, 1189, 1202, 1235, 1255, 1268, 1298, 1320, 1330, 1348, 1356, 1359, 1396, 1455, 1468, 1492, 1497, 1498, 1518, 1570, 1749, 3039, 3051, 3054, 3066, 3070, 3102, 3107, 3115, 3125, 3240, 3630
Zero-point energy: 120.8 kcal/mol
Entropy at 298.15 K (vibrations below 60 cm^-1 counted as 60): 453.9 J/(mol K)
Rotational constants (GHz): 2.318, 0.334, 0.317

## O=C(Nc1nncs1)[C@H]1CCC[C@H]2COCC[C@H]21, C12H17N3O2S

Vibrational wavenumbers, cm⁻¹: 22, 35, 60, 90, 91, 132, 142, 174, 188, 254, 289, 297, 316, 341, 353, 371, 398, 464, 482, 527, 544, 574, 589, 616, 627, 635, 700, 732, 764, 793, 802, 817, 832, 878, 892, 902, 913, 929, 964, 985, 1002, 1010, 1038, 1046, 1066, 1077, 1092, 1119, 1136, 1151, 1176, 1192, 1201, 1234, 1243, 1255, 1273, 1280, 1308, 1316, 1320, 1335, 1341, 1348, 1354, 1368, 1384, 1391, 1400, 1402, 1416, 1425, 1454, 1468, 1488, 1496, 1502, 1506, 1510, 1522, 1570, 1749, 2976, 3000, 3007, 3015, 3020, 3024, 3032, 3051, 3054, 3068, 3084, 3088, 3100, 3108, 3111, 3240, 3621
Zero-point energy: 183.1 kcal/mol
Entropy at 298.15 K (vibrations below 60 cm^-1 counted as 60): 528.9 J/(mol K)
Rotational constants (GHz): 0.780, 0.207, 0.181

## O=C(Nc1nncs1)[C@H]1CCC[C@@H]2COCC[C@H]21, C12H17N3O2S

Vibrational wavenumbers, cm⁻¹: 18, 34, 64, 90, 114, 124, 151, 189, 207, 289, 301, 320, 332, 348, 357, 380, 417, 439, 484, 518, 532, 537, 574, 591, 631, 642, 672, 733, 779, 786, 817, 824, 849, 864, 881, 898, 911, 923, 947, 979, 998, 1020, 1042, 1062, 1081, 1098, 1106, 1121, 1134, 1148, 1172, 1180, 1220, 1234, 1241, 1256, 1287, 1293, 1307, 1309, 1331, 1338, 1342, 1348, 1366, 1377, 1382, 1390, 1398, 1402, 1411, 1426, 1454, 1467, 1479, 1487, 1495, 1502, 1510, 1522, 1572, 1735, 2958, 2974, 2978, 3009, 3018, 3024, 3032, 3038, 3070, 3071, 3076, 3082, 3088, 3096, 3114, 3239, 3635
Zero-point energy: 183.1 kcal/mol
Entropy at 298.15 K (vibrations below 60 cm^-1 counted as 60): 522.9 J/(mol K)
Rotational constants (GHz): 0.644, 0.236, 0.221

## O=C(Nc1nncs1)[C@H]1CCC[C@@H]2COCC[C@@H]21, C12H17N3O2S

Vibrational wavenumbers, cm⁻¹: 17, 40, 62, 86, 117, 130, 162, 210, 214, 220, 296, 304, 326, 355, 359, 403, 420, 462, 490, 529, 538, 576, 595, 630, 642, 674, 686, 716, 775, 781, 804, 817, 856, 864, 884, 888, 910, 926, 941, 981, 987, 1019, 1031, 1049, 1070, 1074, 1085, 1116, 1146, 1155, 1163, 1167, 1203, 1220, 1243, 1255, 1268, 1289, 1294, 1314, 1330, 1338, 1341, 1354, 1364, 1378, 1384, 1393, 1396, 1409, 1414, 1428, 1453, 1467, 1483, 1495, 1498, 1499, 1510, 1511, 1569, 1747, 2974, 2980, 3008, 3021, 3025, 3031, 3036, 3042, 3054, 3077, 3079, 3083, 3090, 3095, 3107, 3240, 3625
Zero-point energy: 183.2 kcal/mol
Entropy at 298.15 K (vibrations below 60 cm^-1 counted as 60): 522.1 J/(mol K)
Rotational constants (GHz): 1.067, 0.178, 0.173

## O=C(Nc1nncs1)c1nnoc1B(O)O, C5H4BN5O4S

Vibrational wavenumbers, cm⁻¹: 36, 50, 77, 77, 115, 171, 176, 197, 218, 261, 323, 341, 381, 463, 502, 537, 554, 603, 624, 629, 631, 651, 680, 690, 712, 724, 784, 795, 822, 847, 896, 915, 1010, 1022, 1062, 1099, 1161, 1211, 1251, 1260, 1304, 1344, 1400, 1437, 1456, 1475, 1502, 1585, 1644, 1713, 3243, 3536, 3574, 3856
Zero-point energy: 76.7 kcal/mol
Entropy at 298.15 K (vibrations below 60 cm^-1 counted as 60): 489.2 J/(mol K)
Rotational constants (GHz): 1.143, 0.249, 0.205